Geometry (computed, isolated molecules, Å, at the energy minimum)

17
C5H4N6OS
C 0.67 -0.88 0.59
N -0.66 1.74 0.34
N 0.82 0.06 1.42
H -0.32 4.32 1.96
S -0.71 -3.41 -3.18
N 0.60 -3.77 -2.21
N -0.95 2.98 0.57
C -0.12 -1.85 -1.38
N 0.79 -2.86 -1.31
C 0.53 2.38 2.11
N -0.23 3.38 1.63
H 1.14 -1.84 0.75
C -1.05 -1.97 -2.37
H -1.86 -1.30 -2.61
H 1.18 2.47 2.95
C 0.25 1.32 1.27
O -0.08 -0.78 -0.54
SMILES: C(=N/c1c[nH]nn1)/Oc1csnn1